Calculated enthalpies of isomers (gas phase, 298.15 K, machine-learned potential, ±1.2 kJ/mol)

C9H15ClO2S:

isomer: relative enthalpy (kJ/mol)
O[C@]12CCSCC[C@@H]1OC[C@@H](Cl)C2: 0.0
O[C@]12CCSCC[C@@H]1OC[C@H](Cl)C2: 4.5
O[C@]12CCSCC[C@H]1OC[C@@H](Cl)C2: 6.7
O[C@]12CCSCC[C@H]1OC[C@H](Cl)C2: 12.0

C6H6N2O2:

N#C/C=C(\C1CC1)[N+](=O)[O-]: 0.0
N#C/C=C(/C1CC1)[N+](=O)[O-]: 12.2

C14H26N2S:

CC(C)(C)N1CN[C@H]2[C@H](C[C@@H]3CCCS[C@H]32)C1: 0.0
CC(C)(C)N1CN[C@H]2[C@H](C[C@@H]3CCCS[C@@H]32)C1: 7.9
CC(C)(C)N1CN[C@H]2[C@H](C[C@H]3CCCS[C@H]32)C1: 12.2
CC(C)(C)N1CN[C@H]2[C@H](C[C@H]3CCCS[C@@H]32)C1: 13.0

C6H9N:

N=C/C=C/C1CC1: 0.0
N=C/C=C\C1CC1: 9.0

C12H16F2N2S2:

FC(F)(CSc1ccccn1)[C@H]1CNCC[C@@H]1S: 0.0
FC(F)(CSc1ccccn1)[C@H]1CNCC[C@H]1S: 5.6

C15H16N6OS:

C#C[C@]1(CNc2cccnc2)CCO[C@H](/N=N/c2csnn2)C1: 0.0
C#C[C@]1(CNc2cccnc2)CCO[C@@H](/N=N/c2csnn2)C1: 4.0

C21H30N2S:

S[C@]1(/C=C/c2ccccc2)C[N@]1CC[C@@H]1CC[C@H]2CCCC[C@H]2N1: 0.0
S[C@]1(/C=C/c2ccccc2)C[N@]1CC[C@H]1CC[C@H]2CCCC[C@@H]2N1: 12.3
S[C@]1(/C=C\c2ccccc2)C[N@]1CC[C@H]1CC[C@H]2CCCC[C@@H]2N1: 20.5
S[C@]1(/C=C/c2ccccc2)C[N@@]1CC[C@@H]1CC[C@@H]2CCCC[C@@H]2N1: 37.7

C14H16N6OS:

C(=N\[C@H]1C[C@H]2CSCC[C@H]2c2nccnc2O1)/c1nnc[nH]1: 0.0
C(=N\[C@H]1C[C@H]2CSCC[C@@H]2c2nccnc2O1)/c1nnc[nH]1: 4.4
C(=N/[C@H]1C[C@@H]2CSCC[C@@H]2c2nccnc2O1)/c1nnc[nH]1: 16.7
C(=N/[C@H]1C[C@H]2CSCC[C@@H]2c2nccnc2O1)/c1nnc[nH]1: 22.2